**Effects of one substituent, calculated (gas phase, 298.15 K, machine-learned potential, ±2 kJ/mol)**

**Bond dissociation enthalpy**

{"substituent": "hydroxy", "molecule": "NCCNC(=O)c1cccc(O)c1", "product": "[NH]CCN + O=[C]c1cccc(O)c1", "bond_dissociation_enthalpy_kj_per_mol": 408.1}
{"substituent": "ethyl", "molecule": "CCc1cccc(C(=O)NCCN)c1", "product": "CCc1cccc([C]=O)c1 + [NH]CCN", "bond_dissociation_enthalpy_kj_per_mol": 404.3}
{"substituent": "methylthio", "molecule": "CSc1cccc(C(=O)NCCN)c1", "product": "CSc1cccc([C]=O)c1 + [NH]CCN", "bond_dissociation_enthalpy_kj_per_mol": 407.1}
{"substituent": "ethynyl", "molecule": "C#Cc1cccc(C(=O)NCCN)c1", "product": "C#Cc1cccc([C]=O)c1 + [NH]CCN", "bond_dissociation_enthalpy_kj_per_mol": 408.4}
{"substituent": "methoxycarbonyl", "molecule": "COC(=O)c1cccc(C(=O)NCCN)c1", "product": "COC(=O)c1cccc([C]=O)c1 + [NH]CCN", "bond_dissociation_enthalpy_kj_per_mol": 408.6}
{"substituent": "phenyl", "molecule": "NCCNC(=O)c1cccc(-c2ccccc2)c1", "product": "[NH]CCN + O=[C]c1cccc(-c2ccccc2)c1", "bond_dissociation_enthalpy_kj_per_mol": 406.7}
{"substituent": "methoxy", "molecule": "COc1cccc(C(=O)NCCN)c1", "product": "COc1cccc([C]=O)c1 + [NH]CCN", "bond_dissociation_enthalpy_kj_per_mol": 405.8}
{"substituent": "trifluoromethyl", "molecule": "NCCNC(=O)c1cccc(C(F)(F)F)c1", "product": "[NH]CCN + O=[C]c1cccc(C(F)(F)F)c1", "bond_dissociation_enthalpy_kj_per_mol": 411.4}
{"substituent": "methyl", "molecule": "Cc1cccc(C(=O)NCCN)c1", "product": "Cc1cccc([C]=O)c1 + [NH]CCN", "bond_dissociation_enthalpy_kj_per_mol": 405.2}
{"substituent": "acetoxy", "molecule": "CC(=O)Oc1cccc(C(=O)NCCN)c1", "product": "CC(=O)Oc1cccc([C]=O)c1 + [NH]CCN", "bond_dissociation_enthalpy_kj_per_mol": 408.4}
{"substituent": "bromo", "molecule": "NCCNC(=O)c1cccc(Br)c1", "product": "[NH]CCN + O=[C]c1cccc(Br)c1", "bond_dissociation_enthalpy_kj_per_mol": 409.3}
{"substituent": "isopropyl", "molecule": "CC(C)c1cccc(C(=O)NCCN)c1", "product": "CC(C)c1cccc([C]=O)c1 + [NH]CCN", "bond_dissociation_enthalpy_kj_per_mol": 405.1}
{"substituent": "acetyl", "molecule": "CC(=O)c1cccc(C(=O)NCCN)c1", "product": "CC(=O)c1cccc([C]=O)c1 + [NH]CCN", "bond_dissociation_enthalpy_kj_per_mol": 409.0}
{"substituent": "cyano", "molecule": "N#Cc1cccc(C(=O)NCCN)c1", "product": "N#Cc1cccc([C]=O)c1 + [NH]CCN", "bond_dissociation_enthalpy_kj_per_mol": 413.4}
{"substituent": "aminomethyl", "molecule": "NCCNC(=O)c1cccc(CN)c1", "product": "[NH]CCN + NCc1cccc([C]=O)c1", "bond_dissociation_enthalpy_kj_per_mol": 404.8}
{"substituent": "formyl", "molecule": "NCCNC(=O)c1cccc(C=O)c1", "product": "[NH]CCN + O=[C]c1cccc(C=O)c1", "bond_dissociation_enthalpy_kj_per_mol": 411.1}
{"substituent": "acetamido", "molecule": "CC(=O)Nc1cccc(C(=O)NCCN)c1", "product": "CC(=O)Nc1cccc([C]=O)c1 + [NH]CCN", "bond_dissociation_enthalpy_kj_per_mol": 407.0}
{"substituent": "hydroxymethyl", "molecule": "NCCNC(=O)c1cccc(CO)c1", "product": "[NH]CCN + O=[C]c1cccc(CO)c1", "bond_dissociation_enthalpy_kj_per_mol": 406.6}
{"substituent": "fluoro", "molecule": "NCCNC(=O)c1cccc(F)c1", "product": "[NH]CCN + O=[C]c1cccc(F)c1", "bond_dissociation_enthalpy_kj_per_mol": 408.9}
{"substituent": "vinyl", "molecule": "C=Cc1cccc(C(=O)NCCN)c1", "product": "C=Cc1cccc([C]=O)c1 + [NH]CCN", "bond_dissociation_enthalpy_kj_per_mol": 406.5}
{"substituent": "nitro", "molecule": "NCCNC(=O)c1cccc([N+](=O)[O-])c1", "product": "[NH]CCN + O=[C]c1cccc([N+](=O)[O-])c1", "bond_dissociation_enthalpy_kj_per_mol": 414.8}
{"substituent": "amino", "molecule": "NCCNC(=O)c1cccc(N)c1", "product": "[NH]CCN + Nc1cccc([C]=O)c1", "bond_dissociation_enthalpy_kj_per_mol": 405.9}
{"substituent": "methylsulfonyl", "molecule": "CS(=O)(=O)c1cccc(C(=O)NCCN)c1", "product": "CS(=O)(=O)c1cccc([C]=O)c1 + [NH]CCN", "bond_dissociation_enthalpy_kj_per_mol": 414.2}
{"substituent": "H", "molecule": "NCCNC(=O)c1ccccc1", "product": "[NH]CCN + O=[C]c1ccccc1", "bond_dissociation_enthalpy_kj_per_mol": 405.7}
{"substituent": "cyclopropyl", "molecule": "NCCNC(=O)c1cccc(C2CC2)c1", "product": "[NH]CCN + O=[C]c1cccc(C2CC2)c1", "bond_dissociation_enthalpy_kj_per_mol": 403.1}
{"substituent": "tert-butyl", "molecule": "CC(C)(C)c1cccc(C(=O)NCCN)c1", "product": "CC(C)(C)c1cccc([C]=O)c1 + [NH]CCN", "bond_dissociation_enthalpy_kj_per_mol": 405.7}
{"substituent": "chloro", "molecule": "NCCNC(=O)c1cccc(Cl)c1", "product": "[NH]CCN + O=[C]c1cccc(Cl)c1", "bond_dissociation_enthalpy_kj_per_mol": 409.2}
{"substituent": "carbamoyl", "molecule": "NCCNC(=O)c1cccc(C(N)=O)c1", "product": "[NH]CCN + NC(=O)c1cccc([C]=O)c1", "bond_dissociation_enthalpy_kj_per_mol": 406.0}
{"substituent": "carboxy", "molecule": "NCCNC(=O)c1cccc(C(=O)O)c1", "product": "[NH]CCN + O=[C]c1cccc(C(=O)O)c1", "bond_dissociation_enthalpy_kj_per_mol": 410.2}
{"substituent": "dimethylamino", "molecule": "CN(C)c1cccc(C(=O)NCCN)c1", "product": "CN(C)c1cccc([C]=O)c1 + [NH]CCN", "bond_dissociation_enthalpy_kj_per_mol": 401.4}
{"substituent": "mercapto", "molecule": "NCCNC(=O)c1cccc(S)c1", "product": "[NH]CCN + O=[C]c1cccc(S)c1", "bond_dissociation_enthalpy_kj_per_mol": 407.1}

**Deprotonation enthalpy**

{"substituent": "tert-butyl", "molecule": "COC(=O)CC(=O)CC(C)(C)C", "product": "COC(=O)[CH-]C(=O)CC(C)(C)C", "deprotonation_enthalpy_kj_per_mol": 1421.7}
{"substituent": "carbamoyl", "molecule": "COC(=O)CC(=O)CC(N)=O", "product": "COC(=O)[CH-]C(=O)CC(N)=O", "deprotonation_enthalpy_kj_per_mol": 1387.3}
{"substituent": "vinyl", "molecule": "C=CCC(=O)CC(=O)OC", "product": "C=CCC(=O)[CH-]C(=O)OC", "deprotonation_enthalpy_kj_per_mol": 1423.8}
{"substituent": "hydroxymethyl", "molecule": "COC(=O)CC(=O)CCO", "product": "COC(=O)[CH-]C(=O)CCO", "deprotonation_enthalpy_kj_per_mol": 1400.3}
{"substituent": "ethynyl", "molecule": "C#CCC(=O)CC(=O)OC", "product": "C#CCC(=O)[CH-]C(=O)OC", "deprotonation_enthalpy_kj_per_mol": 1418.2}
{"substituent": "hydroxy", "molecule": "COC(=O)CC(=O)CO", "product": "COC(=O)[CH-]C(=O)CO", "deprotonation_enthalpy_kj_per_mol": 1394.5}
{"substituent": "acetamido", "molecule": "COC(=O)CC(=O)CNC(C)=O", "product": "COC(=O)[CH-]C(=O)CNC(C)=O", "deprotonation_enthalpy_kj_per_mol": 1388.5}
{"substituent": "aminomethyl", "molecule": "COC(=O)CC(=O)CCN", "product": "COC(=O)[CH-]C(=O)CCN", "deprotonation_enthalpy_kj_per_mol": 1423.1}
{"substituent": "bromo", "molecule": "COC(=O)CC(=O)CBr", "product": "COC(=O)[CH-]C(=O)CBr", "deprotonation_enthalpy_kj_per_mol": 1403.7}
{"substituent": "acetyl", "molecule": "COC(=O)CC(=O)CC(C)=O", "product": "COC(=O)[CH-]C(=O)CC(C)=O", "deprotonation_enthalpy_kj_per_mol": 1400.7}
{"substituent": "mercapto", "molecule": "COC(=O)CC(=O)CS", "product": "COC(=O)[CH-]C(=O)CS", "deprotonation_enthalpy_kj_per_mol": 1406.2}
{"substituent": "methoxycarbonyl", "molecule": "COC(=O)CC(=O)CC(=O)OC", "product": "COC(=O)[CH-]C(=O)CC(=O)OC", "deprotonation_enthalpy_kj_per_mol": 1416.3}
{"substituent": "methylthio", "molecule": "COC(=O)CC(=O)CSC", "product": "COC(=O)[CH-]C(=O)CSC", "deprotonation_enthalpy_kj_per_mol": 1419.3}
{"substituent": "benzyl", "molecule": "COC(=O)CC(=O)CCc1ccccc1", "product": "COC(=O)[CH-]C(=O)CCc1ccccc1", "deprotonation_enthalpy_kj_per_mol": 1412.3}
{"substituent": "ethyl", "molecule": "CCCC(=O)CC(=O)OC", "product": "CCCC(=O)[CH-]C(=O)OC", "deprotonation_enthalpy_kj_per_mol": 1429.5}
{"substituent": "cyano", "molecule": "COC(=O)CC(=O)CC#N", "product": "COC(=O)[CH-]C(=O)CC#N", "deprotonation_enthalpy_kj_per_mol": 1382.3}
{"substituent": "dimethylamino", "molecule": "COC(=O)CC(=O)CN(C)C", "product": "COC(=O)[CH-]C(=O)CN(C)C", "deprotonation_enthalpy_kj_per_mol": 1437.8}
{"substituent": "formyl", "molecule": "COC(=O)CC(=O)CC=O", "product": "COC(=O)[CH-]C(=O)CC=O", "deprotonation_enthalpy_kj_per_mol": 1397.5}
{"substituent": "trifluoromethyl", "molecule": "COC(=O)CC(=O)CC(F)(F)F", "product": "COC(=O)[CH-]C(=O)CC(F)(F)F", "deprotonation_enthalpy_kj_per_mol": 1397.7}
{"substituent": "fluoro", "molecule": "COC(=O)CC(=O)CF", "product": "COC(=O)[CH-]C(=O)CF", "deprotonation_enthalpy_kj_per_mol": 1412.6}
{"substituent": "phenyl", "molecule": "COC(=O)CC(=O)Cc1ccccc1", "product": "COC(=O)[CH-]C(=O)Cc1ccccc1", "deprotonation_enthalpy_kj_per_mol": 1416.4}
{"substituent": "isopropyl", "molecule": "COC(=O)CC(=O)CC(C)C", "product": "COC(=O)[CH-]C(=O)CC(C)C", "deprotonation_enthalpy_kj_per_mol": 1428.2}
{"substituent": "trimethylsilyl", "molecule": "COC(=O)CC(=O)C[Si](C)(C)C", "product": "COC(=O)[CH-]C(=O)C[Si](C)(C)C", "deprotonation_enthalpy_kj_per_mol": 1422.6}
{"substituent": "amino", "molecule": "COC(=O)CC(=O)CN", "product": "COC(=O)[CH-]C(=O)CN", "deprotonation_enthalpy_kj_per_mol": 1419.1}
{"substituent": "methoxy", "molecule": "COCC(=O)CC(=O)OC", "product": "COCC(=O)[CH-]C(=O)OC", "deprotonation_enthalpy_kj_per_mol": 1425.9}
{"substituent": "methylsulfonyl", "molecule": "COC(=O)CC(=O)CS(C)(=O)=O", "product": "COC(=O)[CH-]C(=O)CS(C)(=O)=O", "deprotonation_enthalpy_kj_per_mol": 1379.2}
{"substituent": "chloro", "molecule": "COC(=O)CC(=O)CCl", "product": "COC(=O)[CH-]C(=O)CCl", "deprotonation_enthalpy_kj_per_mol": 1410.0}
{"substituent": "difluoromethyl", "molecule": "COC(=O)CC(=O)CC(F)F", "product": "COC(=O)[CH-]C(=O)CC(F)F", "deprotonation_enthalpy_kj_per_mol": 1396.7}
{"substituent": "H", "molecule": "COC(=O)CC(C)=O", "product": "COC(=O)[CH-]C(C)=O", "deprotonation_enthalpy_kj_per_mol": 1432.2}
{"substituent": "acetoxy", "molecule": "COC(=O)CC(=O)COC(C)=O", "product": "COC(=O)[CH-]C(=O)COC(C)=O", "deprotonation_enthalpy_kj_per_mol": 1408.0}
{"substituent": "cyclopropyl", "molecule": "COC(=O)CC(=O)CC1CC1", "product": "COC(=O)[CH-]C(=O)CC1CC1", "deprotonation_enthalpy_kj_per_mol": 1426.3}
{"substituent": "methyl", "molecule": "CCC(=O)CC(=O)OC", "product": "CCC(=O)[CH-]C(=O)OC", "deprotonation_enthalpy_kj_per_mol": 1433.3}
{"substituent": "nitro", "molecule": "COC(=O)CC(=O)C[N+](=O)[O-]", "product": "COC(=O)[CH-]C(=O)C[N+](=O)[O-]", "deprotonation_enthalpy_kj_per_mol": 1368.1}
{"substituent": "carboxy", "molecule": "COC(=O)CC(=O)CC(=O)O", "product": "COC(=O)[CH-]C(=O)CC(=O)O", "deprotonation_enthalpy_kj_per_mol": 1351.3}

**Proton affinity**

{"substituent": "acetoxy", "molecule": "CC(=O)OCNC(=O)NCN", "product": "CC(=O)OCNC(=[OH+])NCN", "proton_affinity_kj_per_mol": 963.2}
{"substituent": "methylthio", "molecule": "CSCNC(=O)NCN", "product": "CSCNC(=[OH+])NCN", "proton_affinity_kj_per_mol": 945.0}
{"substituent": "acetyl", "molecule": "CC(=O)CNC(=O)NCN", "product": "CC(=O)CNC(=[OH+])NCN", "proton_affinity_kj_per_mol": 956.9}
{"substituent": "cyano", "molecule": "N#CCNC(=O)NCN", "product": "N#CCNC(=[OH+])NCN", "proton_affinity_kj_per_mol": 910.2}
{"substituent": "methylsulfonyl", "molecule": "CS(=O)(=O)CNC(=O)NCN", "product": "CS(=O)(=O)CNC(=[OH+])NCN", "proton_affinity_kj_per_mol": 935.1}
{"substituent": "ethyl", "molecule": "CCCNC(=O)NCN", "product": "CCCNC(=[OH+])NCN", "proton_affinity_kj_per_mol": 956.4}
{"substituent": "methoxycarbonyl", "molecule": "COC(=O)CNC(=O)NCN", "product": "COC(=O)CNC(=[OH+])NCN", "proton_affinity_kj_per_mol": 951.1}
{"substituent": "tert-butyl", "molecule": "CC(C)(C)CNC(=O)NCN", "product": "CC(C)(C)CNC(=[OH+])NCN", "proton_affinity_kj_per_mol": 957.8}
{"substituent": "fluoro", "molecule": "NCNC(=O)NCF", "product": "NCNC(=[OH+])NCF", "proton_affinity_kj_per_mol": 919.3}
{"substituent": "acetamido", "molecule": "CC(=O)NCNC(=O)NCN", "product": "CC(=O)NCNC(=[OH+])NCN", "proton_affinity_kj_per_mol": 976.6}
{"substituent": "cyclopropyl", "molecule": "NCNC(=O)NCC1CC1", "product": "NCNC(=[OH+])NCC1CC1", "proton_affinity_kj_per_mol": 957.8}
{"substituent": "amino", "molecule": "NCNC(=O)NCN", "product": "NCNC(=[OH+])NCN", "proton_affinity_kj_per_mol": 962.3}
{"substituent": "chloro", "molecule": "NCNC(=O)NCCl", "product": "NCNC(=[OH+])NCCl", "proton_affinity_kj_per_mol": 919.4}
{"substituent": "ethynyl", "molecule": "C#CCNC(=O)NCN", "product": "C#CCNC(=[OH+])NCN", "proton_affinity_kj_per_mol": 948.6}
{"substituent": "trifluoromethyl", "molecule": "NCNC(=O)NCC(F)(F)F", "product": "NCNC(=[OH+])NCC(F)(F)F", "proton_affinity_kj_per_mol": 920.7}
{"substituent": "carboxy", "molecule": "NCNC(=O)NCC(=O)O", "product": "NCNC(=[OH+])NCC(=O)O", "proton_affinity_kj_per_mol": 922.6}
{"substituent": "methyl", "molecule": "CCNC(=O)NCN", "product": "CCNC(=[OH+])NCN", "proton_affinity_kj_per_mol": 954.9}
{"substituent": "phenyl", "molecule": "NCNC(=O)NCc1ccccc1", "product": "NCNC(=[OH+])NCc1ccccc1", "proton_affinity_kj_per_mol": 963.2}
{"substituent": "bromo", "molecule": "NCNC(=O)NCBr", "product": "NCNC(=[OH+])NCBr", "proton_affinity_kj_per_mol": 916.8}
{"substituent": "aminomethyl", "molecule": "NCCNC(=O)NCN", "product": "NCCNC(=[OH+])NCN", "proton_affinity_kj_per_mol": 975.0}
{"substituent": "formyl", "molecule": "NCNC(=O)NCC=O", "product": "NCNC(=[OH+])NCC=O", "proton_affinity_kj_per_mol": 947.4}
{"substituent": "isopropyl", "molecule": "CC(C)CNC(=O)NCN", "product": "CC(C)CNC(=[OH+])NCN", "proton_affinity_kj_per_mol": 943.1}
{"substituent": "carbamoyl", "molecule": "NCNC(=O)NCC(N)=O", "product": "NCNC(=[OH+])NCC(N)=O", "proton_affinity_kj_per_mol": 958.4}
{"substituent": "vinyl", "molecule": "C=CCNC(=O)NCN", "product": "C=CCNC(=[OH+])NCN", "proton_affinity_kj_per_mol": 957.7}
{"substituent": "hydroxymethyl", "molecule": "NCNC(=O)NCCO", "product": "NCNC(=[OH+])NCCO", "proton_affinity_kj_per_mol": 970.8}
{"substituent": "hydroxy", "molecule": "NCNC(=O)NCO", "product": "NCNC(=[OH+])NCO", "proton_affinity_kj_per_mol": 938.0}
{"substituent": "H", "molecule": "CNC(=O)NCN", "product": "CNC(=[OH+])NCN", "proton_affinity_kj_per_mol": 949.1}
{"substituent": "nitro", "molecule": "NCNC(=O)NC[N+](=O)[O-]", "product": "NCNC(=[OH+])NC[N+](=O)[O-]", "proton_affinity_kj_per_mol": 903.2}
{"substituent": "methoxy", "molecule": "COCNC(=O)NCN", "product": "COCNC(=[OH+])NCN", "proton_affinity_kj_per_mol": 952.4}
{"substituent": "mercapto", "molecule": "NCNC(=O)NCS", "product": "NCNC(=[OH+])NCS", "proton_affinity_kj_per_mol": 939.6}
{"substituent": "benzyl", "molecule": "NCNC(=O)NCCc1ccccc1", "product": "NCNC(=[OH+])NCCc1ccccc1", "proton_affinity_kj_per_mol": 957.8}